**Proton affinities of O=C(Cl)C1CC1 (calculated, gas phase, 298.15 K, machine-learned potential, ±0.018 eV)**

{"ion_formed": "[OH+]=C(Cl)C1CC1", "atom": "O", "proton_affinity_ev": 8.123}